**Calculated enthalpies of homolysis (gas phase, 298.15 K, some bonds left out, from a machine-learned potential, ±2 kJ/mol)**

COc1cccc2cc(C(N)=O)[nH]c12:

| bond | radicals formed | enthalpy of homolysis (kJ/mol) |
| --- | --- | --- |
| C-O | [CH3] + NC(=O)c1cc2cccc([O])c2[nH]1 | 246.5 |
| N-H | COc1cccc2c1[N]C(C(N)=O)=C2 + [H] | 388.5 |
| C-H | [CH2]Oc1cccc2cc(C(N)=O)[nH]c12 + [H] | 410.5 |
| C-N | COc1cccc2cc([C]=O)[nH]c12 + [NH2] | 418.0 |
| C-C | COc1cccc2c[c][nH]c12 + N[C]=O | 464.1 |
| C-H | COc1c[c]cc2cc(C(N)=O)[nH]c12 + [H] | 472.2 |
| C-H | COc1[c]ccc2cc(C(N)=O)[nH]c12 + [H] | 474.3 |
| C-H | COc1cc[c]c2cc(C(N)=O)[nH]c12 + [H] | 477.4 |
| C-H | COc1cccc2[c]c(C(N)=O)[nH]c12 + [H] | 498.4 |

Oc1ccnnc1CC1CCOC1:

| bond | radicals formed | enthalpy of homolysis (kJ/mol) |
| --- | --- | --- |
| C-C | [CH2]c1nnccc1O + [CH]1CCOC1 | 342.4 |
| C-H | Oc1ccnnc1[CH]C1CCOC1 + [H] | 388.9 |
| O-H | [O]c1ccnnc1CC1CCOC1 + [H] | 394.8 |
| C-H | Oc1ccnnc1CC1C[CH]OC1 + [H] | 397.9 |
| C-H | Oc1ccnnc1CC1[CH]OCC1 + [H] | 403.9 |
| C-H | Oc1ccnnc1CC1[CH]COC1 + [H] | 417.1 |
| C-H | Oc1ccnnc1C[C]1CCOC1 + [H] | 421.0 |
| C-C | Oc1[c]nncc1 + [CH2]C1CCOC1 | 435.3 |
| C-H | Oc1c[c]nnc1CC1CCOC1 + [H] | 456.3 |
| C-H | Oc1[c]cnnc1CC1CCOC1 + [H] | 475.7 |
| C-O | [OH] + [c]1ccnnc1CC1CCOC1 | 481.7 |

N#Cc1ccc(CCC(N)Br)cc1:

| bond | radicals formed | enthalpy of homolysis (kJ/mol) |
| --- | --- | --- |
| C-Br | N#Cc1ccc(CC[CH]N)cc1 + [Br] | 288.0 |
| C-H | N#Cc1ccc([CH]CC(N)Br)cc1 + [H] | 364.8 |
| C-C | [CH2]Cc1ccc(C#N)cc1 + N[CH]Br | 374.5 |
| C-N | N#Cc1ccc(CC[CH]Br)cc1 + [NH2] | 377.7 |
| C-H | N#Cc1ccc(CC[C](N)Br)cc1 + [H] | 401.7 |
| C-C | N#Cc1cc[c]cc1 + [CH2]CC(N)Br | 434.6 |
| N-H | N#Cc1ccc(CCC([NH])Br)cc1 + [H] | 434.9 |
| C-H | N#Cc1c[c]c(CCC(N)Br)cc1 + [H] | 470.5 |
| C-H | N#Cc1[c]cc(CCC(N)Br)cc1 + [H] | 478.4 |
| C-C | [C]#N + NC(Br)CCc1cc[c]cc1 | 559.1 |

CC(=O)OC(CC(F)(F)F)C1CC1:

| bond | radicals formed | enthalpy of homolysis (kJ/mol) |
| --- | --- | --- |
| C-O | CC([O])=O + FC(F)(F)C[CH]C1CC1 | 363.9 |
| C-C | CC(=O)O[CH]C1CC1 + [CH2]C(F)(F)F | 375.7 |
| C-C | [CH3] + O=[C]OC(CC(F)(F)F)C1CC1 | 396.5 |
| C-H | CC(=O)O[C](CC(F)(F)F)C1CC1 + [H] | 406.8 |
| C-H | [CH2]C(=O)OC(CC(F)(F)F)C1CC1 + [H] | 413.0 |
| C-C | CC(=O)O[CH]CC(F)(F)F + [CH]1CC1 | 413.1 |
| C-C | [CH2]C(OC(C)=O)C1CC1 + F[C](F)F | 423.2 |
| C-O | C[C]=O + [O]C(CC(F)(F)F)C1CC1 | 426.1 |
| C-H | CC(=O)OC([CH]C(F)(F)F)C1CC1 + [H] | 434.8 |
| C-H | CC(=O)OC(CC(F)(F)F)[C]1CC1 + [H] | 450.7 |
| C-H | CC(=O)OC(CC(F)(F)F)C1[CH]C1 + [H] | 457.1 |
| C-F | CC(=O)OC(C[C](F)F)C1CC1 + [F] | 531.7 |

CC#CCSSCC:

| bond | radicals formed | enthalpy of homolysis (kJ/mol) |
| --- | --- | --- |
| C-S | [CH2]C#CC + CCS[S] | 194.7 |
| C-S | CC#CCS[S] + [CH2]C | 248.4 |
| S-S | CC#CC[S] + CC[S] | 281.1 |
| C-H | CC#C[CH]SSCC + [H] | 354.9 |
| C-C | [CH2]SSCC#CC + [CH3] | 356.5 |
| C-H | [CH2]C#CCSSCC + [H] | 378.4 |
| C-H | CC#CCSS[CH]C + [H] | 395.7 |
| C-H | [CH2]CSSCC#CC + [H] | 421.2 |
| C-C | [C]#CC + [CH2]SSCC | 492.4 |
| C-C | [CH3] + [C]#CCSSCC | 525.8 |

C=C(C)CC(=O)OCOC(C)=O:

| bond | radicals formed | enthalpy of homolysis (kJ/mol) |
| --- | --- | --- |
| C-C | [CH2]C(=C)C + CC(=O)OCO[C]=O | 335.7 |
| C-H | C=C(C)[CH]C(=O)OCOC(C)=O + [H] | 348.3 |
| C-H | [CH2]C(=C)CC(=O)OCOC(C)=O + [H] | 374.4 |
| C-O | [CH2]OC(=O)CC(=C)C + CC([O])=O | 375.3 |
| C-O | C=C(C)CC([O])=O + [CH2]OC(C)=O | 376.1 |
| C-C | C=[C]C + [CH2]C(=O)OCOC(C)=O | 394.9 |
| C-C | C=C(C)CC(=O)OCO[C]=O + [CH3] | 398.6 |
| C-O | C=C(C)C[C]=O + CC(=O)OC[O] | 401.9 |
| C-O | C=C(C)CC(=O)OC[O] + C[C]=O | 403.5 |
| C-H | [CH2]C(=O)OCOC(=O)CC(=C)C + [H] | 415.7 |
| C-H | C=C(C)CC(=O)O[CH]OC(C)=O + [H] | 421.9 |
| C-C | C=[C]CC(=O)OCOC(C)=O + [CH3] | 424.2 |
| C-H | [CH]=C(C)CC(=O)OCOC(C)=O + [H] | 469.8 |